## Bond dissociation enthalpies of C=CC(C)OC(OC(=O)c1cc(SC)nc(C(C)C)n1)C(N)=O (computed, isolated molecules, 298.15 K, from a machine-learned potential, ±0.03 eV)

bond: radicals formed; bond dissociation enthalpy (eV)
C-O: C=C[CH]C + CSc1cc(C(=O)OC([O])C(N)=O)nc(C(C)C)n1; 3.085
C-C: C=C[CH]OC(OC(=O)c1cc(SC)nc(C(C)C)n1)C(N)=O + methyl radical ([CH3]); 3.287
C-S: C=CC(C)OC(OC(=O)c1cc([S])nc(C(C)C)n1)C(N)=O + methyl radical ([CH3]); 3.368
C-C: C=CC(C)OC(OC(=O)c1cc(SC)nc([CH]C)n1)C(N)=O + methyl radical ([CH3]); 3.389
C-O: C=CC(C)O[CH]C(N)=O + CSc1cc(C([O])=O)nc(C(C)C)n1; 3.539
C-O: C=CC(C)[O] + CSc1cc(C(=O)O[CH]C(N)=O)nc(C(C)C)n1; 3.638
C-C: C=CC(C)O[CH]OC(=O)c1cc(SC)nc(C(C)C)n1 + N[C]=O; 3.697
C-S: C=CC(C)OC(OC(=O)c1c[c]nc(C(C)C)n1)C(N)=O + C[S]; 3.701
C-H: C=CC(C)OC(OC(=O)c1cc(SC)nc([C](C)C)n1)C(N)=O + hydrogen atom ([H]); 3.717
C-H: C=C[C](C)OC(OC(=O)c1cc(SC)nc(C(C)C)n1)C(N)=O + hydrogen atom ([H]); 3.768
C-H: C=CC(C)O[C](OC(=O)c1cc(SC)nc(C(C)C)n1)C(N)=O + hydrogen atom ([H]); 4.083
C-H: [CH2]Sc1cc(C(=O)OC(OC(C)C=C)C(N)=O)nc(C(C)C)n1 + hydrogen atom ([H]); 4.123
C-O: C=CC(C)OC([O])C(N)=O + CSc1cc([C]=O)nc(C(C)C)n1; 4.223
C-C: C=CC(C)OC(O[C]=O)C(N)=O + CSc1c[c]nc(C(C)C)n1; 4.284
C-C: vinyl radical ([CH]=C) + C[CH]OC(OC(=O)c1cc(SC)nc(C(C)C)n1)C(N)=O; 4.312
C-C: C=CC(C)OC(OC(=O)c1cc(SC)n[c]n1)C(N)=O + isopropyl radical (C[CH]C); 4.380
C-H: [CH2]C(C)c1nc(SC)cc(C(=O)OC(OC(C)C=C)C(N)=O)n1 + hydrogen atom ([H]); 4.441
C-N: C=CC(C)OC([C]=O)OC(=O)c1cc(SC)nc(C(C)C)n1 + amino radical ([NH2]); 4.471
C-H: [CH2]C(C=C)OC(OC(=O)c1cc(SC)nc(C(C)C)n1)C(N)=O + hydrogen atom ([H]); 4.480
C-H: C=[C]C(C)OC(OC(=O)c1cc(SC)nc(C(C)C)n1)C(N)=O + hydrogen atom ([H]); 4.745
C-H: [CH]=CC(C)OC(OC(=O)c1cc(SC)nc(C(C)C)n1)C(N)=O + hydrogen atom ([H]); 4.832
N-H: C=CC(C)OC(OC(=O)c1cc(SC)nc(C(C)C)n1)C([NH])=O + hydrogen atom ([H]); 4.994
C-H: C=CC(C)OC(OC(=O)c1[c]c(SC)nc(C(C)C)n1)C(N)=O + hydrogen atom ([H]); 5.030